Electron affinities of radicals (computed, gas phase, 298.15 K, machine-learned potential, ±0.5 kcal/mol)

radical: anion; electron affinity (kcal/mol)
- [O]CC1CN(O)CCO1: [O-]CC1CN(O)CCO1; 45.8
- [O]N1CCOC(CO)C1: [O-]N1CCOC(CO)C1; 21.2
- [CH2]S(=O)(=O)CC=NCO: [CH2-]S(=O)(=O)CC=NCO; 61.9
- CS(=O)(=O)[CH]C=NCO: CS(=O)(=O)[CH-]C=NCO; 66.9
- CS(=O)(=O)CC=NC[O]: CS(=O)(=O)CC=NC[O-]; 67.3
- CCCC(C)[CH]C#N: CCCC(C)[CH-]C#N; 33.6